Electron affinities of radicals (calculated, isolated molecules, 298.15 K, from a machine-learned potential, ±0.6 kcal/mol):

| radical | anion | electron affinity (kcal/mol) |
| --- | --- | --- |
| CC(C)(C)c1ccc2c(B([O])O)cccc2c1 | CC(C)(C)c1ccc2c(B([O-])O)cccc2c1 | 77.7 |